Computed proton affinities (isolated molecules, 298.15 K, ±1.9 kJ/mol)

COC(C)(O)CN

ion formed: atom, proton affinity (kJ/mol)
COC(C)(O)C[NH3+]: N, 935.1

CC(C)CC(C)C=O

CC(C)CC(C)C=[OH+]: O, 810.2

CC(C)C1CC1N(C)C

CC(C)C1CC1[NH+](C)C: N, 959.7

OB(O)c1nnsn1

OB(O)c1nsn[nH+]1: N, 871.8
OB(O)c1nns[nH+]1: N, 824.2
OB(O)c1n[nH+]sn1: N, 821.2

CC1COC(Cl)C1

CC1C[OH+]C(Cl)C1: O, 788.0

C#CC1CCC1C(N)=O

C#CC1CCC1C(N)=[OH+]: O, 901.3

OCCCCCO

OCCCCC[OH2+]: O, 884.6